**Calculated conformers (gas phase, atoms numbered as in the SMILES, hydrogens last, machine-learned potential, ±0.4 kJ/mol)**

C=C(C)CC#Cc1ccncc1

conformer: shape | ΔE (kJ/mol)
1: C1-C2-C4-C5 1° | 0.00
2: C1-C2-C4-C5 120° | 0.94
3: C1-C2-C4-C5 121° | 1.23

CC(=O)NC/C(O)=C/c1ccncc1

1: C1-C2-N4-C5 174°; C2-N4-C5-C6 77°; N4-C5-C6-O7 -64°; C5-C6-O7-H21 4°; C6-C8-C9-C10 0°; hydrogen bond O7-H···O3 1.78 Å | 0.00
2: C1-C2-N4-C5 176°; C2-N4-C5-C6 77°; N4-C5-C6-O7 -64°; C5-C6-O7-H21 4°; C6-C8-C9-C10 2°; hydrogen bond O7-H···O3 1.77 Å | 0.02